Conformers of Nc1ccc(/C(O)=C\C(=O)Cc2cccs2)cc1, calculated (gas phase, atoms numbered as in the SMILES, hydrogens last, ±0.1 kcal/mol):

| conformer | shape | ΔE (kcal/mol) |
| --- | --- | --- |
| 1 | H19-N1-C2-C3 -158°; C4-C5-C6-O7 -135°; C5-C6-O7-H23 -174°; C6-C8-C9-O10 -153°; C8-C9-C11-C12 -127° | 0.00 |
| 2 | H19-N1-C2-C3 -24°; C4-C5-C6-O7 119°; C5-C6-O7-H23 -10°; C6-C8-C9-O10 174°; C8-C9-C11-C12 -57° | 0.38 |
| 3 | H19-N1-C2-C3 -26°; C4-C5-C6-O7 -44°; C5-C6-O7-H23 -12°; C6-C8-C9-O10 -7°; C8-C9-C11-C12 -74° | 0.46 |
| 4 | H19-N1-C2-C3 158°; C4-C5-C6-O7 -45°; C5-C6-O7-H23 -12°; C6-C8-C9-O10 5°; C8-C9-C11-C12 -66° | 0.68 |
| 5 | H19-N1-C2-C3 24°; C4-C5-C6-O7 -126°; C5-C6-O7-H23 12°; C6-C8-C9-O10 -155°; C8-C9-C11-C12 73° | 1.23 |